# Computed enthalpies of isomers of C7H7BrFP (isolated molecules, 298.15 K, machine-learned potential, ±0.5 kcal/mol)

isomer: ΔH relative to the lowest isomer listed (kcal/mol)
Fc1ccc(C[P@H]Br)cc1: 0.0
Fc1ccc([P@H]CBr)cc1: 17.1